## Bond dissociation enthalpies (calculated, isolated molecules, 298.15 K, ±2 kJ/mol)

### ClCC=CCC1CC1

bond: radicals formed, bond dissociation enthalpy (kJ/mol)
- C-Cl: chlorine atom ([Cl]) + [CH2]C=CCC1CC1, 292.5
- C-C: [CH2]Cl + [CH]=CCC1CC1, 417.4
- C-C: [CH]=CCCl + [CH2]C1CC1, 414.6
- C-C: [CH2]C=CCCl + [CH]1CC1, 350.6
- C-H: Cl[CH]C=CCC1CC1 + hydrogen atom ([H]), 352.1
- C-H: ClC[C]=CCC1CC1 + hydrogen atom ([H]), 455.3
- C-H: ClCC=[C]CC1CC1 + hydrogen atom ([H]), 454.1
- C-H: ClCC=C[CH]C1CC1 + hydrogen atom ([H]), 347.9
- C-H: ClCC=CC[C]1CC1 + hydrogen atom ([H]), 446.6
- C-H: ClCC=CCC1[CH]C1 + hydrogen atom ([H]), 455.4

### COC(=O)C(N)C(=O)NCOC(C)=O

- C-O: methyl radical ([CH3]) + CC(=O)OCNC(=O)C(N)C([O])=O, 370.5
- C-O: methoxy radical (C[O]) + CC(=O)OCNC(=O)C(N)[C]=O, 423.8
- C-C: CO[C]=O + CC(=O)OCNC(=O)[CH]N, 325.9
- C-N: COC(=O)[CH]C(=O)NCOC(C)=O + amino radical ([NH2]), 331.3
- C-C: COC(=O)[CH]N + CC(=O)OCN[C]=O, 289.3
- C-N: COC(=O)C(N)[C]=O + CC(=O)OC[NH], 422.2
- C-N: COC(=O)C(N)C([NH])=O + [CH2]OC(C)=O, 426.1
- C-O: [CH2]NC(=O)C(N)C(=O)OC + CC([O])=O, 355.5
- C-O: COC(=O)C(N)C(=O)NC[O] + acetyl radical (C[C]=O), 420.0
- C-C: COC(=O)C(N)C(=O)NCO[C]=O + methyl radical ([CH3]), 396.7
- C-H: [CH2]OC(=O)C(N)C(=O)NCOC(C)=O + hydrogen atom ([H]), 418.6
- C-H: COC(=O)[C](N)C(=O)NCOC(C)=O + hydrogen atom ([H]), 304.8
- N-H: COC(=O)C([NH])C(=O)NCOC(C)=O + hydrogen atom ([H]), 428.0
- N-H: COC(=O)C(N)C(=O)[N]COC(C)=O + hydrogen atom ([H]), 476.6
- C-H: COC(=O)C(N)C(=O)N[CH]OC(C)=O + hydrogen atom ([H]), 411.0
- C-H: [CH2]C(=O)OCNC(=O)C(N)C(=O)OC + hydrogen atom ([H]), 412.2

### O=C(CO)OCC1CCC1

- C-C: O=[C]OCC1CCC1 + [CH2]O, 379.2
- C-O: [CH2]C(=O)OCC1CCC1 + hydroxyl radical ([OH]), 380.8
- C-O: O=[C]CO + [O]CC1CCC1, 423.7
- C-O: [O]C(=O)CO + [CH2]C1CCC1, 385.2
- C-C: [CH2]OC(=O)CO + [CH]1CCC1, 381.5
- C-H: O=C([CH]O)OCC1CCC1 + hydrogen atom ([H]), 354.8
- O-H: [O]CC(=O)OCC1CCC1 + hydrogen atom ([H]), 458.5
- C-H: O=C(CO)O[CH]C1CCC1 + hydrogen atom ([H]), 406.1
- C-H: O=C(CO)OC[C]1CCC1 + hydrogen atom ([H]), 412.1
- C-H: O=C(CO)OCC1[CH]CC1 + hydrogen atom ([H]), 421.0
- C-H: O=C(CO)OCC1C[CH]C1 + hydrogen atom ([H]), 419.9

### CSN1CCC(OC(C)=O)CC1=O

- C-S: methyl radical ([CH3]) + CC(=O)OC1CCN([S])C(=O)C1, 276.0
- N-S: C[S] + CC(=O)OC1CC[N]C(=O)C1, 295.9
- C-O: CSN1CC[CH]CC1=O + CC([O])=O, 377.9
- C-O: CSN1CCC([O])CC1=O + acetyl radical (C[C]=O), 425.4
- C-C: CSN1CCC(O[C]=O)CC1=O + methyl radical ([CH3]), 395.6
- C-H: [CH2]SN1CCC(OC(C)=O)CC1=O + hydrogen atom ([H]), 398.3
- C-H: CSN1[CH]CC(OC(C)=O)CC1=O + hydrogen atom ([H]), 386.6
- C-H: CSN1C[CH]C(OC(C)=O)CC1=O + hydrogen atom ([H]), 421.3
- C-H: CSN1CC[C](OC(C)=O)CC1=O + hydrogen atom ([H]), 418.1
- C-H: [CH2]C(=O)OC1CCN(SC)C(=O)C1 + hydrogen atom ([H]), 411.9
- C-H: CSN1CCC(OC(C)=O)[CH]C1=O + hydrogen atom ([H]), 399.0

### FC(F)(F)c1ccc2nc(Br)[nH]c2c1

- C-F: fluorine atom ([F]) + F[C](F)c1ccc2nc(Br)[nH]c2c1, 500.0
- C-C: F[C](F)F + Brc1nc2cc[c]cc2[nH]1, 464.5
- C-Br: FC(F)(F)c1ccc2n[c][nH]c2c1 + bromine atom ([Br]), 348.7
- C-H: FC(F)(F)c1[c]cc2nc(Br)[nH]c2c1 + hydrogen atom ([H]), 478.9
- C-H: FC(F)(F)c1c[c]c2nc(Br)[nH]c2c1 + hydrogen atom ([H]), 482.7
- N-H: FC(F)(F)c1ccc2c(c1)[N]C(Br)=N2 + hydrogen atom ([H]), 418.6
- C-H: FC(F)(F)c1[c]c2[nH]c(Br)nc2cc1 + hydrogen atom ([H]), 482.3

### CC(=O)c1ccc2ccc(N(C)C)cc2n1

- C-C: methyl radical ([CH3]) + CN(C)c1ccc2ccc([C]=O)nc2c1, 369.6
- C-C: acetyl radical (C[C]=O) + CN(C)c1ccc2cc[c]nc2c1, 389.3
- C-N: CC(=O)c1ccc2cc[c]cc2n1 + C[N]C, 401.6
- C-N: C[N]c1ccc2ccc(C(C)=O)nc2c1 + methyl radical ([CH3]), 293.9
- C-H: [CH2]C(=O)c1ccc2ccc(N(C)C)cc2n1 + hydrogen atom ([H]), 399.8
- C-H: CC(=O)c1[c]cc2ccc(N(C)C)cc2n1 + hydrogen atom ([H]), 482.6
- C-H: CC(=O)c1c[c]c2ccc(N(C)C)cc2n1 + hydrogen atom ([H]), 469.5
- C-H: CC(=O)c1ccc2[c]cc(N(C)C)cc2n1 + hydrogen atom ([H]), 472.0
- C-H: CC(=O)c1ccc2c[c]c(N(C)C)cc2n1 + hydrogen atom ([H]), 464.7
- C-H: [CH2]N(C)c1ccc2ccc(C(C)=O)nc2c1 + hydrogen atom ([H]), 377.6
- C-H: CC(=O)c1ccc2ccc(N(C)C)[c]c2n1 + hydrogen atom ([H]), 477.7